**Conformers of C[Si](C)(C)[C@H]1CCCSCC1, calculated (gas phase, atoms numbered as in the SMILES, hydrogens last, from a machine-learned potential, ±0.1 kcal/mol)**

| conformer | shape | ΔE (kcal/mol) |
| --- | --- | --- |
| 1 | C1-Si2-C5-C6 -176° | 0.00 |
| 2 | C1-Si2-C5-C6 -179° | 1.74 |
| 3 | C1-Si2-C5-C6 -73° | 2.55 |
| 4 | C1-Si2-C5-C6 165° | 2.72 |
| 5 | C1-Si2-C5-C6 170° | 3.07 |